**Reaction thermochemistry (computed, isolated molecules, 298.15 K, from a machine-learned potential, ±3 kJ/mol)**

| reaction | type | heat of reaction (kJ/mol) |
| --- | --- | --- |
| CSc1ccc(S(C)(=O)=O)cn1 + chlorine (ClCl) ⇌ CSc1cc(Cl)c(S(C)(=O)=O)cn1 + hydrogen chloride (Cl) | chlorination of the aromatic ring | -108 |
| CSc1ccc(S(C)(=O)=O)cn1 + nitric acid (O[N+](=O)[O-]) ⇌ CSc1ncc(S(C)(=O)=O)cc1[N+](=O)[O-] + water (O) | nitration of the aromatic ring with nitric acid | -101 |
| CSc1ccc(S(C)(=O)=O)cn1 + hydrogen peroxide (OO) ⇌ CS(=O)c1ccc(S(C)(=O)=O)cn1 + water (O) | oxidation of the sulfur atom with hydrogen peroxide | -198 |
| CSc1ccc(S(C)(=O)=O)cn1 + chlorine (ClCl) ⇌ CSc1ccc(S(=O)(=O)CCl)cn1 + hydrogen chloride (Cl) | chlorination of a saturated carbon | -97 |
| O=[N+]([O-])CC=Cc1cccc(Cl)c1 + water (O) ⇌ O=[N+]([O-])CC(O)Cc1cccc(Cl)c1 | addition of water to the C=C bond | -46 |
| O=[N+]([O-])CC=Cc1cccc(Cl)c1 + hydrogen bromide (Br) ⇌ O=[N+]([O-])CC(Br)Cc1cccc(Cl)c1 | addition of hydrogen bromide to the C=C bond | -62 |
| O=[N+]([O-])CC=Cc1cccc(Cl)c1 + 1,3-butadiene (C=CC=C) ⇌ O=[N+]([O-])CC1CC=CCC1c1cccc(Cl)c1 | Diels-Alder reaction with 1,3-butadiene | -166 |
| O=[N+]([O-])CC=Cc1cccc(Cl)c1 + hydrogen chloride (Cl) ⇌ O=[N+]([O-])CC(Cl)Cc1cccc(Cl)c1 | addition of hydrogen chloride to the C=C bond | -54 |
| CP(C)CC(=O)NCCc1ccccc1 + chlorine (ClCl) ⇌ CP(C)CC(=O)NC(Cl)Cc1ccccc1 + hydrogen chloride (Cl) | chlorination of a saturated carbon | -133 |
| CP(C)CC(=O)NCCc1ccccc1 + water (O) ⇌ CP(C)CC(=O)O + NCCc1ccccc1 | hydrolysis of the C(=O)-N bond | 31 |
| CP(C)CC(=O)NCCc1ccccc1 + chlorine (ClCl) ⇌ CP(C)CC(=O)NCCc1cccc(Cl)c1 + hydrogen chloride (Cl) | chlorination of the aromatic ring | -123 |
| CP(C)CC(=O)NCCc1ccccc1 + chlorine (ClCl) ⇌ CP(C)CC(=O)NCC(Cl)c1ccccc1 + hydrogen chloride (Cl) | chlorination of a saturated carbon | -126 |
| CC(CCc1ccccc1)C[N+](=O)[O-] + nitric acid (O[N+](=O)[O-]) ⇌ CC(CCc1ccccc1[N+](=O)[O-])C[N+](=O)[O-] + water (O) | nitration of the aromatic ring with nitric acid | -119 |
| CC(CCc1ccccc1)C[N+](=O)[O-] + 3 hydrogen ([H][H]) ⇌ CC(CN)CCc1ccccc1 + 2 water (O) | reduction of the nitro group with hydrogen | -425 |
| CC(CCc1ccccc1)C[N+](=O)[O-] + chlorine (ClCl) ⇌ CC(CC(Cl)c1ccccc1)C[N+](=O)[O-] + hydrogen chloride (Cl) | chlorination of a saturated carbon | -128 |
| CC(CCc1ccccc1)C[N+](=O)[O-] + methane (C) ⇌ ethane (CC) + O=[N+]([O-])CCCCc1ccccc1 | exchange of groups with methane | 16 |
| CC(=O)c1nnc(NO)nc1F + methylamine (CN) ⇌ CN=C(C)c1nnc(NO)nc1F + water (O) | imine formation with methylamine | -8 |
| CC(=O)c1nnc(NO)nc1F + chlorine (ClCl) ⇌ O=C(CCl)c1nnc(NO)nc1F + hydrogen chloride (Cl) | chlorination of a saturated carbon | -99 |
| CC(=O)c1nnc(NO)nc1F + hydrogen cyanide (C#N) ⇌ CC(O)(C#N)c1nnc(NO)nc1F | addition of hydrogen cyanide to the carbonyl group | -40 |
| CC(=O)c1nnc(NO)nc1F + hydrogen ([H][H]) ⇌ CC(O)c1nnc(NO)nc1F | hydrogenation of the C=O bond | -71 |
| CC(=O)Nc1cccc(S(=O)(=O)NCN)c1 + nitric acid (O[N+](=O)[O-]) ⇌ CC(=O)Nc1cc(S(=O)(=O)NCN)ccc1[N+](=O)[O-] + water (O) | nitration of the aromatic ring with nitric acid | -119 |
| CC(=O)Nc1cccc(S(=O)(=O)NCN)c1 + water (O) ⇌ acetic acid (CC(=O)O) + NCNS(=O)(=O)c1cccc(N)c1 | hydrolysis of the C(=O)-N bond | -1 |
| CC(=O)Nc1cccc(S(=O)(=O)NCN)c1 + chlorine (ClCl) ⇌ CC(=O)Nc1cccc(S(=O)(=O)NCN)c1Cl + hydrogen chloride (Cl) | chlorination of the aromatic ring | -104 |
| CC(=O)Nc1cccc(S(=O)(=O)NCN)c1 + nitric acid (O[N+](=O)[O-]) ⇌ CC(=O)Nc1cc([N+](=O)[O-])cc(S(=O)(=O)NCN)c1 + water (O) | nitration of the aromatic ring with nitric acid | -118 |
| CC(=O)NCC=C=COC(F)(F)F + hydrogen bromide (Br) ⇌ CC(=O)NCC(Br)C=COC(F)(F)F | addition of hydrogen bromide to the C=C bond | -131 |
| CC(=O)NCC=C=COC(F)(F)F + hydrogen chloride (Cl) ⇌ CC(=O)NCCC(Cl)=COC(F)(F)F | addition of hydrogen chloride to the C=C bond | -125 |
| CC(=O)NCC=C=COC(F)(F)F + 1,3-butadiene (C=CC=C) ⇌ CC(=O)NCC1CC=CCC1=COC(F)(F)F | Diels-Alder reaction with 1,3-butadiene | -239 |
| CC(=O)NCC=C=COC(F)(F)F + hydrogen chloride (Cl) ⇌ CC(=O)NCC=C(Cl)COC(F)(F)F | addition of hydrogen chloride to the C=C bond | -117 |
| CC(=O)c1cccc(CN)c1CN + hydrogen ([H][H]) ⇌ CC(O)c1cccc(CN)c1CN | hydrogenation of the C=O bond | -52 |
| CC(=O)c1cccc(CN)c1CN + chlorine (ClCl) ⇌ CC(=O)c1ccc(Cl)c(CN)c1CN + hydrogen chloride (Cl) | chlorination of the aromatic ring | -117 |
| CC(=O)c1cccc(CN)c1CN + chlorine (ClCl) ⇌ CC(=O)c1cccc(C(N)Cl)c1CN + hydrogen chloride (Cl) | chlorination of a saturated carbon | -144 |
| CC(=O)c1cccc(CN)c1CN + nitric acid (O[N+](=O)[O-]) ⇌ CC(=O)c1cc([N+](=O)[O-])cc(CN)c1CN + water (O) | nitration of the aromatic ring with nitric acid | -120 |
| COCC[SiH2]CF + chlorine (ClCl) ⇌ FC[SiH2]CCOCCl + hydrogen chloride (Cl) | chlorination of a saturated carbon | -132 |
| COCC[SiH2]CF + methane (C) ⇌ CCOC + C[SiH2]CF | exchange of groups with methane | 4 |
| COCC[SiH2]CF + methane (C) ⇌ CC[SiH2]CF + dimethyl ether (COC) | exchange of groups with methane | 30 |
| COCC[SiH2]CF + chlorine (ClCl) ⇌ COCC(Cl)[SiH2]CF + hydrogen chloride (Cl) | chlorination of a saturated carbon | -114 |
| CS(=O)(=O)CC(=O)NCCc1ccccc1 + nitric acid (O[N+](=O)[O-]) ⇌ CS(=O)(=O)CC(=O)NCCc1ccccc1[N+](=O)[O-] + water (O) | nitration of the aromatic ring with nitric acid | -122 |
| CS(=O)(=O)CC(=O)NCCc1ccccc1 + methane (C) ⇌ CCS(C)(=O)=O + O=CNCCc1ccccc1 | exchange of groups with methane | 39 |
| CS(=O)(=O)CC(=O)NCCc1ccccc1 + chlorine (ClCl) ⇌ O=C(CS(=O)(=O)CCl)NCCc1ccccc1 + hydrogen chloride (Cl) | chlorination of a saturated carbon | -93 |
| CS(=O)(=O)CC(=O)NCCc1ccccc1 + chlorine (ClCl) ⇌ CS(=O)(=O)CC(=O)NCCc1ccc(Cl)cc1 + hydrogen chloride (Cl) | chlorination of the aromatic ring | -124 |
| CC(=O)N1CCC(C(=O)O)CC1 + methanol (CO) ⇌ COC(=O)C1CCN(C(C)=O)CC1 + water (O) | esterification with methanol | -21 |
| CC(=O)N1CCC(C(=O)O)CC1 ⇌ CC(=O)N1CCCCC1 + carbon dioxide (O=C=O) | loss of carbon dioxide | -24 |
| CC(=O)N1CCC(C(=O)O)CC1 + chlorine (ClCl) ⇌ CC(=O)N1CCC(C(=O)O)C(Cl)C1 + hydrogen chloride (Cl) | chlorination of a saturated carbon | -125 |
| CC(=O)N1CCC(C(=O)O)CC1 + methylamine (CN) ⇌ CNC(=O)C1CCN(C(C)=O)CC1 + water (O) | condensation of the acid with methylamine | -26 |
| NCNC(=O)OCC(F)(F)F + methane (C) ⇌ CCOC(=O)NCN + fluoroform (FC(F)F) | exchange of groups with methane | 20 |
| NCNC(=O)OCC(F)(F)F + water (O) ⇌ NCN + O=C(O)OCC(F)(F)F | hydrolysis of the C(=O)-N bond | 45 |
| NCNC(=O)OCC(F)(F)F + methane (C) ⇌ CC(F)(F)F + COC(=O)NCN | exchange of groups with methane | -3 |
| NCNC(=O)OCC(F)(F)F + water (O) ⇌ NCNC(=O)O + OCC(F)(F)F | hydrolysis of the C(=O)-O bond | 7 |